**Bond dissociation enthalpies (calculated, gas phase, 298.15 K, ±0.016 eV)**

BCBr

bond	radicals formed	bond dissociation enthalpy (eV)
B-H	[BH]CBr + hydrogen atom ([H])	4.462
C-B	[BH2] + [CH2]Br	4.436
C-H	B[CH]Br + hydrogen atom ([H])	3.756
C-Br	B[CH2] + bromine atom ([Br])	2.653

BCC

bond	radicals formed	bond dissociation enthalpy (eV)
B-H	[BH]CC + hydrogen atom ([H])	4.507
C-B	[BH2] + ethyl radical ([CH2]C)	4.418
C-H	BC[CH2] + hydrogen atom ([H])	4.336
C-H	B[CH]C + hydrogen atom ([H])	3.817
C-C	B[CH2] + methyl radical ([CH3])	3.475

BCC#N

bond	radicals formed	bond dissociation enthalpy (eV)
C-C	B[CH2] + [C]#N	4.901
B-H	[BH]CC#N + hydrogen atom ([H])	4.596
C-B	[BH2] + [CH2]C#N	4.239
C-H	B[CH]C#N + hydrogen atom ([H])	3.819